**Calculated electron affinities of radicals (isolated molecules, 298.15 K, ±0.5 kcal/mol)**

{"radical": "[CH2]C(=O)c1nccs1", "anion": "[CH2-]C(=O)c1nccs1", "electron_affinity_kcal_per_mol": 53.0}
{"radical": "[CH2]C(=O)c1nc(O)cs1", "anion": "[CH2-]C(=O)c1nc(O)cs1", "electron_affinity_kcal_per_mol": 55.4}
{"radical": "[CH2]C(=O)c1nc(S)cs1", "anion": "[CH2-]C(=O)c1nc(S)cs1", "electron_affinity_kcal_per_mol": 56.9}
{"radical": "CC(=O)c1nc([O])cs1", "anion": "CC(=O)c1nc([O-])cs1", "electron_affinity_kcal_per_mol": 61.2}
{"radical": "CC(=O)c1nc([S])cs1", "anion": "CC(=O)c1nc([S-])cs1", "electron_affinity_kcal_per_mol": 62.6}